Effects of one substituent (calculated, gas phase, 298.15 K, machine-learned potential, ±2 kJ/mol)

Bond dissociation enthalpy:

substituent	molecule	product	bond dissociation enthalpy (kJ/mol)
cyano	N#CCC(=O)CC(=O)N=[N+]=[N-]	[CH2]C#N + [N-]=[N+]=NC(=O)C[C]=O	319.3
formyl	[N-]=[N+]=NC(=O)CC(=O)CC=O	[N-]=[N+]=NC(=O)C[C]=O + [CH2]C=O	323.1
acetamido	CC(=O)NCC(=O)CC(=O)N=[N+]=[N-]	[CH2]NC(C)=O + [N-]=[N+]=NC(=O)C[C]=O	332.7
methoxy	COCC(=O)CC(=O)N=[N+]=[N-]	[CH2]OC + [N-]=[N+]=NC(=O)C[C]=O	340.8
carbamoyl	[N-]=[N+]=NC(=O)CC(=O)CC(N)=O	[N-]=[N+]=NC(=O)C[C]=O + [CH2]C(N)=O	343.6
tert-butyl	CC(C)(C)CC(=O)CC(=O)N=[N+]=[N-]	[CH2]C(C)(C)C + [N-]=[N+]=NC(=O)C[C]=O	355.0
isopropyl	CC(C)CC(=O)CC(=O)N=[N+]=[N-]	[CH2]C(C)C + [N-]=[N+]=NC(=O)C[C]=O	357.4
H	CC(=O)CC(=O)N=[N+]=[N-]	[CH3] + [N-]=[N+]=NC(=O)C[C]=O	357.4

substituent	molecule	product	bond dissociation enthalpy (kJ/mol)
acetoxy	CC(=O)OCC(O)CF	CC(=O)OC[C](O)CF + [H]	381.6
amino	NCC(O)CF	NC[C](O)CF + [H]	384.8
nitro	O=[N+]([O-])CC(O)CF	O=[N+]([O-])C[C](O)CF + [H]	389.8
sulfooxy	O=S(=O)(O)OCC(O)CF	O=S(=O)(O)OC[C](O)CF + [H]	389.9
dimethylamino	CN(C)CC(O)CF	CN(C)C[C](O)CF + [H]	390.9
benzyl	OC(CF)CCc1ccccc1	O[C](CF)CCc1ccccc1 + [H]	393.3
methoxycarbonyl	COC(=O)CC(O)CF	COC(=O)C[C](O)CF + [H]	395.8
vinyl	C=CCC(O)CF	C=CC[C](O)CF + [H]	396.2
methyl	CCC(O)CF	CC[C](O)CF + [H]	396.5
carboxy	O=C(O)CC(O)CF	O=C(O)C[C](O)CF + [H]	396.8
ethyl	CCCC(O)CF	CCC[C](O)CF + [H]	397.1
nitroamino	O=[N+]([O-])NCC(O)CF	O=[N+]([O-])NC[C](O)CF + [H]	399.4

Deprotonation enthalpy:

substituent	molecule	product	deprotonation enthalpy (kJ/mol)
nitro	O=[N+]([O-])CNCCc1ccccc1	O=[N+]([O-])[CH-]NCCc1ccccc1	1474.5
formyl	O=CCNCCc1ccccc1	O=C[CH-]NCCc1ccccc1	1494.4
acetyl	CC(=O)CNCCc1ccccc1	CC(=O)[CH-]NCCc1ccccc1	1505.6
carboxy	O=C(O)CNCCc1ccccc1	O=C(O)[CH-]NCCc1ccccc1	1523.8
methoxycarbonyl	COC(=O)CNCCc1ccccc1	COC(=O)[CH-]NCCc1ccccc1	1536.5
methylsulfonyl	CS(=O)(=O)CNCCc1ccccc1	CS(=O)(=O)[CH-]NCCc1ccccc1	1540.7
cyano	N#CCNCCc1ccccc1	N#C[CH-]NCCc1ccccc1	1549.9
carbamoyl	NC(=O)CNCCc1ccccc1	NC(=O)[CH-]NCCc1ccccc1	1563.3